Proton affinities (computed, isolated molecules, 298.15 K, from a machine-learned potential, ±2 kJ/mol)

**COC(=O)c1cc(C(=O)O)c(C#N)o1**

| ion formed | atom | proton affinity (kJ/mol) |
| --- | --- | --- |
| COC(=[OH+])c1cc(C(=O)O)c(C#N)o1 | O | 806 |
| COC(=O)c1cc(C(=O)O)c(C#[NH+])o1 | N | 790 |
| COC(=O)c1cc(C(O)=[OH+])c(C#N)o1 | O | 789 |
| C[OH+]C(=O)c1cc(C(=O)O)c(C#N)o1 | O | 716 |

**FC(F)C1CCSC(C(F)(F)F)C1**

| ion formed | atom | proton affinity (kJ/mol) |
| --- | --- | --- |
| FC(F)C1CC[SH+]C(C(F)(F)F)C1 | S | 806 |